# Computed bonds broken and formed (gas phase, 298.15 K, bond dissociation enthalpies in kcal/mol, ±0.6 kcal/mol)

CC(=O)Nc1ccc(C#N)cn1 + water (O) → CC(=O)Nc1ccc(O)cn1 + hydrogen cyanide (C#N); broken C-C in CC(=O)Nc1ccc(C#N)cn1 134.6, O-H in water (O) 118.6; formed C-O in CC(=O)Nc1ccc(O)cn1 111.1, C-H in hydrogen cyanide (C#N) 126.3; ΔH 253.2 - 237.4 = 15.8 kcal/mol